**Tautomers (calculated, gas phase, 298.15 K, ±2 kJ/mol)**

tautomer A: tautomer B; ΔH (A to B) (kJ/mol); ΔG (A to B) (kJ/mol); B at equilibrium (%)
- CC(=O)OC=CC(O)C(F)(F)F: C=C(O)OC=CC(O)C(F)(F)F; 110.8; 110.9; <1
- CC(=O)CNC(C)=O: C=C(O)NCC(C)=O; 104.9; 109.2; <1
- CC(=O)CNC(C)=O: C=C(O)CNC(=C)O; 154.8; 164.1; <1
- CC(=O)CNC(C)=O: C=C(O)CN=C(C)O; 105.7; 111.0; <1
- CC(=O)CNC(C)=O: CC(O)=CN=C(C)O; 70.1; 75.5; <1
- OCCCC=NO: O=NCCCCO; 72.6; 66.0; <1
- COC(=O)CC(OC(C)=O)C(=O)O: COC(O)=CC(OC(C)=O)C(=O)O; 99.9; 100.0; <1
- COC(=O)CC(OC(C)=O)C(=O)O: COC(=O)CC(OC(C)=O)=C(O)O; 93.2; 95.0; <1
- COC(=O)CC(OC(C)=O)C(=O)O: C=C(O)OC(CC(=O)OC)=C(O)O; 188.4; 194.9; <1
- COC(=O)CC(OC(C)=O)C(=O)O: C=C(O)OC(C=C(O)OC)C(=O)O; 206.1; 211.0; <1
- CC(=O)NC1CCC(C)CC1: CC(O)=NC1CCC(C)CC1; 53.9; 55.6; <1
- CC(=O)NC1CCC(C)CC1: C=C(O)NC1CCC(C)CC1; 103.9; 107.7; <1
- NCCOC(=O)C(N)c1ccccc1: NCCOC(O)=C(N)c1ccccc1; 77.7; 81.0; <1
- NCCOC(=O)C(N)c1ccccc1: N=C(c1ccccc1)C(O)OCCN; 74.3; 75.8; <1